Conformers of O/N=C/c1ccc(C(F)F)[nH]1 (calculated, isolated molecules, atoms numbered as in the SMILES, hydrogens last, ±0.4 kJ/mol)

conformer: shape | relative energy (kJ/mol)
1: H12-O1-N2-C3 180°; N2-C3-C4-C5 179°; C6-C7-C8-F9 120° | 0.00
2: H12-O1-N2-C3 180°; N2-C3-C4-C5 -1°; C6-C7-C8-F9 120° | 13.03